# Computed conformers of C=CCCc1cccc(OC(F)(F)F)c1 (isolated molecules, atoms numbered as in the SMILES, hydrogens last, from a machine-learned potential, ±0.1 kcal/mol)

conformer	shape	energy above the lowest (kcal/mol)
1	C1-C2-C3-C4 0°; C2-C3-C4-C5 -180°; C3-C4-C5-C6 87°; C8-C9-O10-C11 95°; C9-O10-C11-F12 -178°	0.00
2	C1-C2-C3-C4 -114°; C2-C3-C4-C5 68°; C3-C4-C5-C6 86°; C8-C9-O10-C11 -178°; C9-O10-C11-F12 60°	0.13
3	C1-C2-C3-C4 -118°; C2-C3-C4-C5 -179°; C3-C4-C5-C6 -98°; C8-C9-O10-C11 171°; C9-O10-C11-F12 65°	0.19
4	C1-C2-C3-C4 -116°; C2-C3-C4-C5 64°; C3-C4-C5-C6 -106°; C8-C9-O10-C11 177°; C9-O10-C11-F12 62°	0.21
5	C1-C2-C3-C4 117°; C2-C3-C4-C5 179°; C3-C4-C5-C6 90°; C8-C9-O10-C11 1°; C9-O10-C11-F12 180°	0.23